Bond lengths and angles of COc1ccc(/N=C/C=C\S)cc1, computed (isolated molecules, atoms numbered as in the SMILES, hydrogens last):

bond: length (Å)
C1-O2: 1.414
O2-C3: 1.360
C3:C4: 1.392
C4:C5: 1.392
C5:C6: 1.390
C6-N7: 1.409
N7=C8: 1.287
C8-C9: 1.446
C9=C10: 1.352
C10-S11: 1.728
C6:C12: 1.400
C12:C13: 1.383
C13:C3: 1.396
C1-H14: 1.085
C1-H15: 1.091
C1-H16: 1.091
C4-H17: 1.079
C5-H18: 1.081
C8-H19: 1.093
C9-H20: 1.081
C10-H21: 1.082
S11-H22: 1.354
C12-H23: 1.081
C13-H24: 1.081

angle: value (degrees)
C1-O2-C3: 116.8
O2-C3-C4: 124.5
O2-C3-C13: 115.8
C4-C3-C13: 119.7
C3-C4-C5: 119.6
C4-C5-C6: 121.1
C5-C6-N7: 118.1
C5-C6-C12: 118.7
N7-C6-C12: 123.1
C6-N7-C8: 118.7
N7-C8-C9: 124.0
C8-C9-C10: 127.5
C9-C10-S11: 128.7
C6-C12-C13: 120.5